Effects of one substituent (calculated, gas phase, 298.15 K, ±0.02 eV)

Bond dissociation enthalpy:

{"substituent": "dimethoxyphosphoryl", "molecule": "COP(=O)(OC)C(C)CCC#N", "product": "COP(=O)(OC)C(C)[CH]CC#N + [H]", "bond_dissociation_enthalpy_ev": 4.253}
{"substituent": "bromo", "molecule": "CC(Br)CCC#N", "product": "CC(Br)[CH]CC#N + [H]", "bond_dissociation_enthalpy_ev": 4.255}
{"substituent": "methylsulfonyl", "molecule": "CC(CCC#N)S(C)(=O)=O", "product": "CC([CH]CC#N)S(C)(=O)=O + [H]", "bond_dissociation_enthalpy_ev": 4.288}
{"substituent": "aminomethyl", "molecule": "CC(CN)CCC#N", "product": "CC([CH]CC#N)CN + [H]", "bond_dissociation_enthalpy_ev": 4.292}
{"substituent": "tert-butyl", "molecule": "CC(CCC#N)C(C)(C)C", "product": "CC([CH]CC#N)C(C)(C)C + [H]", "bond_dissociation_enthalpy_ev": 4.298}
{"substituent": "hydroxymethyl", "molecule": "CC(CO)CCC#N", "product": "CC([CH]CC#N)CO + [H]", "bond_dissociation_enthalpy_ev": 4.301}
{"substituent": "phosphono", "molecule": "CC(CCC#N)P(=O)(O)O", "product": "CC([CH]CC#N)P(=O)(O)O + [H]", "bond_dissociation_enthalpy_ev": 4.305}
{"substituent": "mercapto", "molecule": "CC(S)CCC#N", "product": "CC(S)[CH]CC#N + [H]", "bond_dissociation_enthalpy_ev": 4.305}
{"substituent": "methylthio", "molecule": "CSC(C)CCC#N", "product": "CSC(C)[CH]CC#N + [H]", "bond_dissociation_enthalpy_ev": 4.308}
{"substituent": "isopropyl", "molecule": "CC(C)C(C)CCC#N", "product": "CC(C)C(C)[CH]CC#N + [H]", "bond_dissociation_enthalpy_ev": 4.318}
{"substituent": "benzyl", "molecule": "CC(CCC#N)Cc1ccccc1", "product": "CC([CH]CC#N)Cc1ccccc1 + [H]", "bond_dissociation_enthalpy_ev": 4.320}
{"substituent": "ethyl", "molecule": "CCC(C)CCC#N", "product": "CCC(C)[CH]CC#N + [H]", "bond_dissociation_enthalpy_ev": 4.327}
{"substituent": "chloro", "molecule": "CC(Cl)CCC#N", "product": "CC(Cl)[CH]CC#N + [H]", "bond_dissociation_enthalpy_ev": 4.340}
{"substituent": "H", "molecule": "CCCCC#N", "product": "CC[CH]CC#N + [H]", "bond_dissociation_enthalpy_ev": 4.350}
{"substituent": "cyclopropyl", "molecule": "CC(CCC#N)C1CC1", "product": "CC([CH]CC#N)C1CC1 + [H]", "bond_dissociation_enthalpy_ev": 4.356}
{"substituent": "trifluoromethyl", "molecule": "CC(CCC#N)C(F)(F)F", "product": "CC([CH]CC#N)C(F)(F)F + [H]", "bond_dissociation_enthalpy_ev": 4.356}
{"substituent": "dimethylamino", "molecule": "CC(CCC#N)N(C)C", "product": "CC([CH]CC#N)N(C)C + [H]", "bond_dissociation_enthalpy_ev": 4.357}
{"substituent": "methyl", "molecule": "CC(C)CCC#N", "product": "CC(C)[CH]CC#N + [H]", "bond_dissociation_enthalpy_ev": 4.360}
{"substituent": "acetamido", "molecule": "CC(=O)NC(C)CCC#N", "product": "CC(=O)NC(C)[CH]CC#N + [H]", "bond_dissociation_enthalpy_ev": 4.360}
{"substituent": "carbamoyl", "molecule": "CC(CCC#N)C(N)=O", "product": "CC([CH]CC#N)C(N)=O + [H]", "bond_dissociation_enthalpy_ev": 4.363}
{"substituent": "vinyl", "molecule": "C=CC(C)CCC#N", "product": "C=CC(C)[CH]CC#N + [H]", "bond_dissociation_enthalpy_ev": 4.365}
{"substituent": "acetoxy", "molecule": "CC(=O)OC(C)CCC#N", "product": "CC(=O)OC(C)[CH]CC#N + [H]", "bond_dissociation_enthalpy_ev": 4.370}
{"substituent": "formyl", "molecule": "CC(C=O)CCC#N", "product": "CC([CH]CC#N)C=O + [H]", "bond_dissociation_enthalpy_ev": 4.372}
{"substituent": "phenyl", "molecule": "CC(CCC#N)c1ccccc1", "product": "CC([CH]CC#N)c1ccccc1 + [H]", "bond_dissociation_enthalpy_ev": 4.374}
{"substituent": "phosphonooxy", "molecule": "CC(CCC#N)OP(=O)(O)O", "product": "CC([CH]CC#N)OP(=O)(O)O + [H]", "bond_dissociation_enthalpy_ev": 4.377}
{"substituent": "nitro", "molecule": "CC(CCC#N)[N+](=O)[O-]", "product": "CC([CH]CC#N)[N+](=O)[O-] + [H]", "bond_dissociation_enthalpy_ev": 4.377}
{"substituent": "methoxycarbonyl", "molecule": "COC(=O)C(C)CCC#N", "product": "COC(=O)C(C)[CH]CC#N + [H]", "bond_dissociation_enthalpy_ev": 4.383}
{"substituent": "acetyl", "molecule": "CC(=O)C(C)CCC#N", "product": "CC(=O)C(C)[CH]CC#N + [H]", "bond_dissociation_enthalpy_ev": 4.387}
{"substituent": "amino", "molecule": "CC(N)CCC#N", "product": "CC(N)[CH]CC#N + [H]", "bond_dissociation_enthalpy_ev": 4.395}
{"substituent": "methoxy", "molecule": "COC(C)CCC#N", "product": "COC(C)[CH]CC#N + [H]", "bond_dissociation_enthalpy_ev": 4.407}
{"substituent": "fluoro", "molecule": "CC(F)CCC#N", "product": "CC(F)[CH]CC#N + [H]", "bond_dissociation_enthalpy_ev": 4.420}
{"substituent": "hydroxy", "molecule": "CC(O)CCC#N", "product": "CC(O)[CH]CC#N + [H]", "bond_dissociation_enthalpy_ev": 4.421}
{"substituent": "ethynyl", "molecule": "C#CC(C)CCC#N", "product": "C#CC(C)[CH]CC#N + [H]", "bond_dissociation_enthalpy_ev": 4.421}
{"substituent": "carboxy", "molecule": "CC(CCC#N)C(=O)O", "product": "CC([CH]CC#N)C(=O)O + [H]", "bond_dissociation_enthalpy_ev": 4.422}
{"substituent": "cyano", "molecule": "CC(C#N)CCC#N", "product": "CC(C#N)[CH]CC#N + [H]", "bond_dissociation_enthalpy_ev": 4.430}
{"substituent": "azido", "molecule": "CC(CCC#N)N=[N+]=[N-]", "product": "CC([CH]CC#N)N=[N+]=[N-] + [H]", "bond_dissociation_enthalpy_ev": 4.431}

Deprotonation enthalpy:

{"substituent": "nitro", "molecule": "CC(CCN(C)C)[N+](=O)[O-]", "product": "C[C-](CCN(C)C)[N+](=O)[O-]", "deprotonation_enthalpy_ev": 15.433}
{"substituent": "peroxycarboxy", "molecule": "CC(CCN(C)C)C(=O)OO", "product": "C[C-](CCN(C)C)C(=O)OO", "deprotonation_enthalpy_ev": 15.596}
{"substituent": "formyl", "molecule": "CC(C=O)CCN(C)C", "product": "C[C-](C=O)CCN(C)C", "deprotonation_enthalpy_ev": 15.792}
{"substituent": "carboxy", "molecule": "CC(CCN(C)C)C(=O)O", "product": "C[C-](CCN(C)C)C(=O)O", "deprotonation_enthalpy_ev": 16.024}
{"substituent": "methylsulfonyl", "molecule": "CC(CCN(C)C)S(C)(=O)=O", "product": "C[C-](CCN(C)C)S(C)(=O)=O", "deprotonation_enthalpy_ev": 16.041}
{"substituent": "acetyl", "molecule": "CC(=O)C(C)CCN(C)C", "product": "CC(=O)[C-](C)CCN(C)C", "deprotonation_enthalpy_ev": 16.048}
{"substituent": "methoxycarbonyl", "molecule": "COC(=O)C(C)CCN(C)C", "product": "COC(=O)[C-](C)CCN(C)C", "deprotonation_enthalpy_ev": 16.193}
{"substituent": "cyano", "molecule": "CC(C#N)CCN(C)C", "product": "C[C-](C#N)CCN(C)C", "deprotonation_enthalpy_ev": 16.321}
{"substituent": "carbamoyl", "molecule": "CC(CCN(C)C)C(N)=O", "product": "C[C-](CCN(C)C)C(N)=O", "deprotonation_enthalpy_ev": 16.331}

{"substituent": "carboxy", "molecule": "O=C(O)COC(=O)CC(=O)OO", "product": "O=C(O)COC(=O)[CH-]C(=O)OO", "deprotonation_enthalpy_ev": 13.885}
{"substituent": "cyano", "molecule": "N#CCOC(=O)CC(=O)OO", "product": "N#CCOC(=O)[CH-]C(=O)OO", "deprotonation_enthalpy_ev": 14.148}
{"substituent": "mercapto", "molecule": "O=C(CC(=O)OCS)OO", "product": "O=C([CH-]C(=O)OCS)OO", "deprotonation_enthalpy_ev": 14.337}
{"substituent": "methylthio", "molecule": "CSCOC(=O)CC(=O)OO", "product": "CSCOC(=O)[CH-]C(=O)OO", "deprotonation_enthalpy_ev": 14.401}
{"substituent": "methoxycarbonyl", "molecule": "COC(=O)COC(=O)CC(=O)OO", "product": "COC(=O)COC(=O)[CH-]C(=O)OO", "deprotonation_enthalpy_ev": 14.458}
{"substituent": "isopropyl", "molecule": "CC(C)COC(=O)CC(=O)OO", "product": "CC(C)COC(=O)[CH-]C(=O)OO", "deprotonation_enthalpy_ev": 14.541}
{"substituent": "H", "molecule": "COC(=O)CC(=O)OO", "product": "COC(=O)[CH-]C(=O)OO", "deprotonation_enthalpy_ev": 14.597}
{"substituent": "methyl", "molecule": "CCOC(=O)CC(=O)OO", "product": "CCOC(=O)[CH-]C(=O)OO", "deprotonation_enthalpy_ev": 14.610}